Reaction energies (computed, isolated molecules, 298.15 K, ±3 kJ/mol):

{"reaction": "C=CCSCCN + C → C=C + CCSCCN", "type": "exchange of groups with methane", "reaction_enthalpy_kj_per_mol": 26, "delta_g_kj_per_mol": 22}
{"reaction": "C=CCSCCN + O → NCCSCCCO", "type": "addition of water to the C=C bond", "reaction_enthalpy_kj_per_mol": -30, "delta_g_kj_per_mol": 18}
{"reaction": "N#CCC1C=CCCC1CO + Cl → N#CCC1C(Cl)CCCC1CO", "type": "addition of hydrogen chloride to the C=C bond", "reaction_enthalpy_kj_per_mol": -70, "delta_g_kj_per_mol": -20}
{"reaction": "N#CCC1C=CCCC1CO + O → N#CCC1CC(O)CCC1CO", "type": "addition of water to the C=C bond", "reaction_enthalpy_kj_per_mol": -42, "delta_g_kj_per_mol": 5}
{"reaction": "NCc1cc(F)no1 + C → CN + Cc1cc(F)no1", "type": "exchange of groups with methane", "reaction_enthalpy_kj_per_mol": 13, "delta_g_kj_per_mol": 4}
{"reaction": "NCc1cc(F)no1 + ClCl → NCc1onc(F)c1Cl + Cl", "type": "chlorination of the aromatic ring", "reaction_enthalpy_kj_per_mol": -98, "delta_g_kj_per_mol": -96}
{"reaction": "COc1ccc(C2COO2)cc1 + ClCl → ClCOc1ccc(C2COO2)cc1 + Cl", "type": "chlorination of a saturated carbon", "reaction_enthalpy_kj_per_mol": -125, "delta_g_kj_per_mol": -122}
{"reaction": "COc1ccc(C2COO2)cc1 + O[N+](=O)[O-] → COc1ccc(C2COO2)cc1[N+](=O)[O-] + O", "type": "nitration of the aromatic ring with nitric acid", "reaction_enthalpy_kj_per_mol": -101, "delta_g_kj_per_mol": -96}
{"reaction": "C=CCC(=O)C(O)c1ccc(OC)cc1 + O → C=CCC(O)(O)C(O)c1ccc(OC)cc1", "type": "hydration of the carbonyl group", "reaction_enthalpy_kj_per_mol": -31, "delta_g_kj_per_mol": 20}
{"reaction": "C=CCC(=O)C(O)c1ccc(OC)cc1 + C#N → C=CCC(O)(C#N)C(O)c1ccc(OC)cc1", "type": "addition of hydrogen cyanide to the carbonyl group", "reaction_enthalpy_kj_per_mol": -51, "delta_g_kj_per_mol": -2}
{"reaction": "CC(=O)OCOCS(C)(=O)=O + O → CC(=O)O + CS(=O)(=O)COCO", "type": "hydrolysis of the C(=O)-O bond", "reaction_enthalpy_kj_per_mol": -4, "delta_g_kj_per_mol": -11}
{"reaction": "CC(=O)OCOCS(C)(=O)=O + ClCl → CC(=O)OCOCS(=O)(=O)CCl + Cl", "type": "chlorination of a saturated carbon", "reaction_enthalpy_kj_per_mol": -86, "delta_g_kj_per_mol": -84}
{"reaction": "CC(=O)c1ccnc(C(C)=O)c1 + ClCl → CC(=O)c1ccnc(C(=O)CCl)c1 + Cl", "type": "chlorination of a saturated carbon", "reaction_enthalpy_kj_per_mol": -101, "delta_g_kj_per_mol": -98}
{"reaction": "CC(=O)c1ccnc(C(C)=O)c1 + ClCl → CC(=O)c1ccnc(C(C)=O)c1Cl + Cl", "type": "chlorination of the aromatic ring", "reaction_enthalpy_kj_per_mol": -79, "delta_g_kj_per_mol": -77}
{"reaction": "C=CN1CC(C(C)=O)CC1=O + NO → C=CN1CC(C(C)=NO)CC1=O + O", "type": "oxime formation", "reaction_enthalpy_kj_per_mol": -47, "delta_g_kj_per_mol": -40}
{"reaction": "C=CN1CC(C(C)=O)CC1=O + CO → C=CN1CC(C(C)(O)OC)CC1=O", "type": "addition of methanol to the carbonyl group", "reaction_enthalpy_kj_per_mol": -43, "delta_g_kj_per_mol": 16}
{"reaction": "C=Cc1nc(CC)cc(CO)n1 + O → CCc1cc(CO)nc(CCO)n1", "type": "addition of water to the C=C bond", "reaction_enthalpy_kj_per_mol": -39, "delta_g_kj_per_mol": 9}
{"reaction": "C=Cc1nc(CC)cc(CO)n1 + C=CC=C → CCc1cc(CO)nc(C2CC=CCC2)n1", "type": "Diels-Alder reaction with 1,3-butadiene", "reaction_enthalpy_kj_per_mol": -160, "delta_g_kj_per_mol": -98}
{"reaction": "C1CC2NC2CCN1 + ClCl → ClC1CC2NC2CCN1 + Cl", "type": "chlorination of a saturated carbon", "reaction_enthalpy_kj_per_mol": -142, "delta_g_kj_per_mol": -139}
{"reaction": "C1CC2NC2CCN1 + ClCl → ClC12CCNCCC1N2 + Cl", "type": "chlorination of a saturated carbon", "reaction_enthalpy_kj_per_mol": -126, "delta_g_kj_per_mol": -123}
{"reaction": "CSc1nc(C2CC2)c[nH]1 + ClCl → CSc1nc(C2(Cl)CC2)c[nH]1 + Cl", "type": "chlorination of a saturated carbon", "reaction_enthalpy_kj_per_mol": -124, "delta_g_kj_per_mol": -120}
{"reaction": "CSc1nc(C2CC2)c[nH]1 + [H][H] → CCCc1c[nH]c(SC)n1", "type": "opening of the three-membered ring with hydrogen", "reaction_enthalpy_kj_per_mol": -148, "delta_g_kj_per_mol": -116}
{"reaction": "CC(=O)NC1COC(C(=O)O)C1 + ClCl → CC(=O)NC1CC(C(=O)O)OC1Cl + Cl", "type": "chlorination of a saturated carbon", "reaction_enthalpy_kj_per_mol": -132, "delta_g_kj_per_mol": -131}
{"reaction": "CC(=O)NC1COC(C(=O)O)C1 + ClCl → CC(=O)NC1COC(Cl)(C(=O)O)C1 + Cl", "type": "chlorination of a saturated carbon", "reaction_enthalpy_kj_per_mol": -118, "delta_g_kj_per_mol": -112}